Reaction enthalpies from bond strengths (calculated, isolated molecules, 298.15 K, bond dissociation enthalpies in kcal/mol, machine-learned potential, ±0.6 kcal/mol)

COC(=O)C1(F)c2nncnc2C1(NN)OC + hydrogen, [H][H] → COC1(NN)c2ncnnc2C1(F)C(=O)O + methane, C
Broken: O-C in COC(=O)C1(F)c2nncnc2C1(NN)OC 90.0, H-H in hydrogen, [H][H] 104.1
Formed: O-H in COC1(NN)c2ncnnc2C1(F)C(=O)O 109.9, C-H in methane, C 104.7
ΔH = 194.1 - 214.6 = -20.5 kcal/mol